**Geometry (computed, gas phase, Å, at the energy minimum)**

17
C7H9N
H -1.5017 -0.4846 1.6700
C 0.6735 -0.0133 -0.1817
C -1.2410 -1.2914 0.9865
H -1.3998 -2.2402 1.4936
H -1.9296 -1.2283 0.1451
H 1.7218 -0.0586 -0.4560
H 1.7582 1.9718 -1.4695
H 0.6605 3.1525 -0.7368
C 0.1852 -1.1873 0.5349
N -2.4679 1.6462 -0.1087
C 1.0643 -2.1748 0.7732
H 0.7702 -3.0724 1.2979
H 0.2310 2.3930 -2.2611
C 0.7138 2.2212 -1.2997
C -1.3588 1.3562 -0.2809
C 0.0279 1.1099 -0.5531
H 2.0923 -2.1000 0.4463
SMILES: C=C(C)/C=C(/C)C#N

17
C7H9N
H 1.8005 -0.8402 2.2240
H -1.7416 0.7807 -0.5322
H 1.9037 -0.1215 -0.2133
C 0.7776 -0.4613 2.2419
H -1.4284 -1.5672 -0.2127
H -1.3092 1.9608 -1.7865
H 0.2317 -0.9779 3.0277
H -1.6175 0.2887 -2.2243
H 0.8327 0.5985 2.4918
C 0.1214 -0.6607 0.9056
N 1.8376 1.5825 -3.0892
C -0.9918 -1.3887 0.7590
C 0.2675 0.6256 -1.2566
C 1.1527 1.1446 -2.2630
C -1.1888 0.9311 -1.4548
H -1.4697 -1.8447 1.6148
C 0.8215 -0.0502 -0.2323
SMILES: C=C(C)/C=C(\C)C#N

37
C12H19N3O2Si
C -3.4244 1.9831 -3.8696
H -4.1759 2.4493 -4.4930
C 1.5805 1.6609 2.7581
Si 1.3592 -0.1647 3.0326
H 3.7579 -0.6556 3.4185
C 0.5136 -2.1504 -2.2646
C 0.6664 -0.6556 -2.3165
O 0.8808 -2.8471 -1.3466
H -3.6478 3.3696 -2.2446
H 0.7136 -0.3231 -3.3498
C -3.1322 2.4930 -2.6094
C -0.5054 -0.0047 -0.2358
N -2.8087 0.9175 -4.3834
C -1.5019 0.7445 -2.3506
N 0.1283 -0.7153 1.9349
H -1.4141 -0.5503 -4.0720
C -1.8785 0.3239 -3.6325
O -0.1212 -2.6522 -3.3362
H 2.3992 2.0556 3.3618
H 3.3344 -0.8711 1.7229
H -1.8820 2.2748 -0.8811
C 2.9863 -1.0319 2.7444
H -1.2847 0.4977 0.3212
C -0.4709 0.0284 -1.5847
H 2.8973 -2.1075 2.9036
H 0.8808 -1.4365 0.1716
C -2.1549 1.8743 -1.8480
H 1.4017 -0.1989 5.4979
H -0.4363 -1.5263 2.1478
H 0.6733 2.2090 3.0131
H 0.5698 -1.6190 4.8785
H -0.2531 -0.0558 4.9073
H 1.6080 -0.4130 -1.8202
H 1.8119 1.8603 1.7108
H -0.2147 -3.6018 -3.1836
C 0.7050 -0.5462 4.7337
N 0.4387 -0.6150 0.5637
SMILES: C[Si](C)(C)NN/C=C(\CC(=O)O)c1cccnc1

24
C9H14O
C 1.2020 0.5247 0.6566
H -0.8849 -0.0413 0.8312
H -4.2525 -3.4318 -2.9412
H 1.4843 3.7159 3.0014
C -1.2832 -2.2366 -2.5322
H -0.3972 -2.3256 -3.1460
H 0.3972 1.3556 2.3994
H 2.0838 0.4196 0.0308
C -3.5355 -2.8589 -2.3639
C -0.0773 -0.8664 -0.9255
C 1.2853 1.2509 1.7811
C 2.5141 1.9632 2.2463
H -3.8833 -1.8299 -2.2582
H 3.2008 3.9751 2.6956
C 2.3064 3.4743 2.3277
H -3.4169 -3.3035 -1.3744
H 3.3414 1.7353 1.5723
O -2.3180 -2.9057 -3.0838
H -2.1631 -1.4492 -0.7764
H 2.7985 1.5911 3.2341
C -1.2743 -1.5349 -1.3865
H 2.0635 3.8815 1.3471
H 0.8107 -0.9614 -1.5432
C -0.0017 -0.1421 0.2076
SMILES: CC/C=C/C=C/C=C/OC